Conformers (calculated, isolated molecules, atoms numbered as in the SMILES, hydrogens last, from a machine-learned potential, ±0.004 eV)

CS(=O)(=O)[C@H]1CCC[C@H](S(C)(=O)=O)N1:

{"conformer": "1", "shape": "C1-S2-C5-C6 167°; C8-C9-S10-C11 170°; S2 on C5 equatorial; S10 on C9 axial", "relative_energy_ev": 0.000}
{"conformer": "2", "shape": "C1-S2-C5-C6 -56°; C8-C9-S10-C11 176°; S2 on C5 equatorial; S10 on C9 axial", "relative_energy_ev": 0.003}
{"conformer": "3", "shape": "C1-S2-C5-C6 -59°; C8-C9-S10-C11 69°; S2 on C5 equatorial; S10 on C9 axial", "relative_energy_ev": 0.054}
{"conformer": "4", "shape": "C1-S2-C5-C6 78°; C8-C9-S10-C11 173°; S2 on C5 equatorial; S10 on C9 axial", "relative_energy_ev": 0.071}
{"conformer": "5", "shape": "C1-S2-C5-C6 169°; C8-C9-S10-C11 173°", "relative_energy_ev": 0.098}

CS(=O)(=O)[C@H]1CCC[C@@H](S(C)(=O)=O)N1:

{"conformer": "1", "shape": "C1-S2-C5-C6 173°; C8-C9-S10-C11 -173°; S2 on C5 equatorial; S10 on C9 equatorial", "relative_energy_ev": 0.000}
{"conformer": "2", "shape": "C1-S2-C5-C6 -174°; C8-C9-S10-C11 58°; S2 on C5 equatorial; S10 on C9 equatorial", "relative_energy_ev": 0.088}
{"conformer": "3", "shape": "C1-S2-C5-C6 76°; C8-C9-S10-C11 62°; S2 on C5 equatorial; S10 on C9 equatorial", "relative_energy_ev": 0.089}
{"conformer": "4", "shape": "C1-S2-C5-C6 -75°; C8-C9-S10-C11 -172°; S2 on C5 equatorial; S10 on C9 equatorial", "relative_energy_ev": 0.136}
{"conformer": "5", "shape": "C1-S2-C5-C6 176°; C8-C9-S10-C11 -49°; S2 on C5 equatorial; S10 on C9 equatorial", "relative_energy_ev": 0.142}

CS(=O)(=O)[C@H]1CCC[C@H](S)N1:

{"conformer": "1", "shape": "C1-S2-C5-C6 -58°; C8-C9-S10-H23 171°; S2 on C5 equatorial; S10 on C9 axial", "relative_energy_ev": 0.000}
{"conformer": "2", "shape": "C1-S2-C5-C6 -58°; C8-C9-S10-H23 62°; S2 on C5 equatorial; S10 on C9 axial", "relative_energy_ev": 0.058}
{"conformer": "3", "shape": "C1-S2-C5-C6 172°; C8-C9-S10-H23 174°; S2 on C5 axial; S10 on C9 equatorial", "relative_energy_ev": 0.097}
{"conformer": "4", "shape": "C1-S2-C5-C6 173°; C8-C9-S10-H23 -41°; S2 on C5 axial; S10 on C9 equatorial", "relative_energy_ev": 0.139}
{"conformer": "5", "shape": "C1-S2-C5-C6 175°; C8-C9-S10-H23 25°; S2 on C5 axial; S10 on C9 equatorial", "relative_energy_ev": 0.165}

CS(=O)(=O)[C@H]1CCC[C@@H](S)N1:

{"conformer": "1", "shape": "C1-S2-C5-C6 -60°; C8-C9-S10-H23 61°; S2 on C5 equatorial; S10 on C9 equatorial", "relative_energy_ev": 0.000}
{"conformer": "2", "shape": "C1-S2-C5-C6 173°; C8-C9-S10-H23 180°; S2 on C5 equatorial; S10 on C9 equatorial", "relative_energy_ev": 0.027}
{"conformer": "3", "shape": "C1-S2-C5-C6 -60°; C8-C9-S10-H23 -164°; S2 on C5 equatorial; S10 on C9 equatorial", "relative_energy_ev": 0.053}
{"conformer": "4", "shape": "C1-S2-C5-C6 174°; C8-C9-S10-H23 -29°; S2 on C5 equatorial; S10 on C9 equatorial", "relative_energy_ev": 0.082}
{"conformer": "5", "shape": "C1-S2-C5-C6 75°; C8-C9-S10-H23 64°; S2 on C5 equatorial; S10 on C9 equatorial", "relative_energy_ev": 0.124}

CS[C@H]1CCC[C@H](Br)N1:

{"conformer": "1", "shape": "C1-S2-C3-C4 178°; S2 on C3 axial; Br8 on C7 equatorial", "relative_energy_ev": 0.000}
{"conformer": "2", "shape": "C1-S2-C3-C4 72°; S2 on C3 axial; Br8 on C7 equatorial", "relative_energy_ev": 0.053}
{"conformer": "3", "shape": "C1-S2-C3-C4 159°", "relative_energy_ev": 0.055}
{"conformer": "4", "shape": "C1-S2-C3-C4 177°; S2 on C3 axial; Br8 on C7 equatorial", "relative_energy_ev": 0.080}
{"conformer": "5", "shape": "C1-S2-C3-C4 -37°; S2 on C3 axial; Br8 on C7 equatorial", "relative_energy_ev": 0.198}

CS[C@H]1CCC[C@@H](Br)N1:

{"conformer": "1", "shape": "C1-S2-C3-C4 81°; S2 on C3 axial; Br8 on C7 axial", "relative_energy_ev": 0.000}
{"conformer": "2", "shape": "C1-S2-C3-C4 -175°; S2 on C3 axial; Br8 on C7 axial", "relative_energy_ev": 0.002}
{"conformer": "3", "shape": "C1-S2-C3-C4 -36°; S2 on C3 axial; Br8 on C7 axial", "relative_energy_ev": 0.096}
{"conformer": "4", "shape": "C1-S2-C3-C4 173°; S2 on C3 equatorial; Br8 on C7 equatorial", "relative_energy_ev": 0.134}
{"conformer": "5", "shape": "C1-S2-C3-C4 -54°", "relative_energy_ev": 0.140}